**Conformers, calculated (isolated molecules, atoms numbered as in the SMILES, hydrogens last, ±0.4 kJ/mol)**

**C[C@@H](c1cc2[nH]ncc2c2c1CCCC2)[C@@H]1C[C@@H]2SCC[C@H]2O1**

| conformer | shape | energy above the lowest (kJ/mol) |
| --- | --- | --- |
| 1 | C1-C2-C3-C4 36°; C1-C2-C16-C17 -62° | 0.00 |
| 2 | C1-C2-C3-C4 67°; C1-C2-C16-C17 180° | 0.17 |
| 3 | C1-C2-C3-C4 64°; C1-C2-C16-C17 -178° | 0.23 |
| 4 | C1-C2-C3-C4 88°; C1-C2-C16-C17 73° | 1.82 |
| 5 | C1-C2-C3-C4 41°; C1-C2-C16-C17 69° | 5.22 |

**C[C@@H](c1cc2[nH]ncc2c2c1CCCC2)[C@@H]1C[C@H]2SCC[C@H]2O1**

| conformer | shape | energy above the lowest (kJ/mol) |
| --- | --- | --- |
| 1 | C1-C2-C3-C4 71°; C1-C2-C16-C17 179° | 0.00 |
| 2 | C1-C2-C3-C4 89°; C1-C2-C16-C17 73° | 2.87 |
| 3 | C1-C2-C3-C4 87°; C1-C2-C16-C17 73° | 2.94 |
| 4 | C1-C2-C3-C4 37°; C1-C2-C16-C17 -69° | 4.17 |
| 5 | C1-C2-C3-C4 36°; C1-C2-C16-C17 -62° | 4.71 |